Electron affinities of radicals (calculated, isolated molecules, 298.15 K, machine-learned potential, ±0.5 kcal/mol)

| radical | anion | electron affinity (kcal/mol) |
| --- | --- | --- |
| COc1ncc(C([NH])=O)cn1 | COc1ncc(C([NH-])=O)cn1 | 78.1 |
| [O]C(=O)CCCCC(F)(F)F | O=C([O-])CCCCC(F)(F)F | 84.8 |
| O=C(O)[CH]CCCC(F)(F)F | O=C(O)[CH-]CCCC(F)(F)F | 46.6 |